## Binding of pairs of molecules (calculated, gas phase, best geometry found, against the relaxed molecules far apart, ±0.4 kJ/mol)

pair	binding energy (kJ/mol)	closest contact
CC=O with NC(N)=O	34	O···H 1.96 Å

15
CC=O and NC(N)=O, binding energy 34 kJ/mol
C 3.100 -0.333 -0.929
C 1.758 -0.195 -0.287
O 1.605 -0.029 0.907
H 3.224 0.458 -1.669
H 3.143 -1.280 -1.469
H 3.891 -0.284 -0.188
H 0.875 -0.245 -0.942
N -1.325 0.095 1.347
C -1.954 0.177 0.138
N -3.300 0.486 0.207
O -1.388 0.000 -0.927
H -0.313 0.072 1.312
H -1.737 0.571 2.128
H -3.782 0.315 -0.657
H -3.797 0.190 1.028